Computed conformers of O=C(N[C@@H]1CCCS1)N1CCCC[C@@H]2CCN[C@]21C(F)F (isolated molecules, atoms numbered as in the SMILES, hydrogens last, machine-learned potential, ±0.1 kcal/mol):

| conformer | shape | energy above the lowest (kcal/mol) |
| --- | --- | --- |
| 1 | O1-C2-N3-C4 19°; C2-N3-C4-C5 -137°; O1-C2-N9-C10 10°; N17-C18-C19-F20 -69°; hydrogen bond N3-H···N17 1.96 Å | 0.00 |
| 2 | O1-C2-N3-C4 18°; C2-N3-C4-C5 -92°; O1-C2-N9-C10 18°; N17-C18-C19-F20 -61°; hydrogen bond N3-H···N17 1.93 Å | 1.50 |
| 3 | O1-C2-N3-C4 16°; C2-N3-C4-C5 -87°; O1-C2-N9-C10 10°; N17-C18-C19-F20 58°; hydrogen bond N3-H···N17 2.00 Å | 2.72 |
| 4 | O1-C2-N3-C4 10°; C2-N3-C4-C5 -83°; O1-C2-N9-C10 19°; N17-C18-C19-F20 43°; hydrogen bond N3-H···N17 2.00 Å | 4.19 |
| 5 | O1-C2-N3-C4 18°; C2-N3-C4-C5 -159°; O1-C2-N9-C10 -6°; N17-C18-C19-F20 -64°; hydrogen bond N3-H···N17 1.87 Å | 4.88 |